# Bond dissociation enthalpies of CC(C)(C)C=CCC=O, computed (gas phase, 298.15 K, machine-learned potential, ±2 kJ/mol)

bond: radicals formed, bond dissociation enthalpy (kJ/mol)
C-H: CC(C)(C)C=[C]CC=O + [H], 454
C-H: CC(C)(C)[C]=CCC=O + [H], 453
C-H: [CH2]C(C)(C)C=CCC=O + [H], 428
C-C: C[C](C)C + [CH]=CCC=O, 411
C-C: [CH]=CC(C)(C)C + [CH2]C=O, 390
C-H: CC(C)(C)C=CC[C]=O + [H], 372
C-H: CC(C)(C)C=C[CH]C=O + [H], 329
C-C: [CH3] + C[C](C)C=CCC=O, 305
C-C: [CH2]C=CC(C)(C)C + [CH]=O, 289